# Computed bond dissociation enthalpy by substituent (gas phase, 298.15 K, machine-learned potential, ±2 kJ/mol)

substituent,molecule,product,bond dissociation enthalpy (kJ/mol)
dimethylamino,CSCSCN(C)C,CSC[S] + [CH2]N(C)C,284
phenyl,CSCSCc1ccccc1,CSC[S] + [CH2]c1ccccc1,267
formyl,CSCSCC=O,CSC[S] + [CH2]C=O,277
amino,CSCSCN,CSC[S] + [CH2]N,287
aminomethyl,CSCSCCN,CSC[S] + [CH2]CN,316
methoxycarbonyl,COC(=O)CSCSC,[CH2]C(=O)OC + CSC[S],293
methoxy,COCSCSC,[CH2]OC + CSC[S],296
benzyl,CSCSCCc1ccccc1,CSC[S] + [CH2]Cc1ccccc1,319
tert-butyl,CSCSCC(C)(C)C,CSC[S] + [CH2]C(C)(C)C,314
carboxy,CSCSCC(=O)O,CSC[S] + [CH2]C(=O)O,290
acetoxy,CSCSCOC(C)=O,CSC[S] + [CH2]OC(C)=O,308
4-fluorophenyl,CSCSCc1ccc(F)cc1,CSC[S] + [CH2]c1ccc(F)cc1,268
cyano,CSCSCC#N,CSC[S] + [CH2]C#N,276
methyl,CCSCSC,[CH2]C + CSC[S],309
vinyl,C=CCSCSC,[CH2]C=C + CSC[S],249
carbamoyl,CSCSCC(N)=O,CSC[S] + [CH2]C(N)=O,296
ethyl,CCCSCSC,[CH2]CC + CSC[S],311
mercapto,CSCSCS,CSC[S] + [CH2]S,284
bromo,CSCSCBr,CSC[S] + [CH2]Br,309
hydroxymethyl,CSCSCCO,CSC[S] + [CH2]CO,319
hydroxy,CSCSCO,CSC[S] + [CH2]O,307
nitro,CSCSC[N+](=O)[O-],CSC[S] + [CH2][N+](=O)[O-],307
methylsulfonyl,CSCSCS(C)(=O)=O,CSC[S] + [CH2]S(C)(=O)=O,327
methylthio,CSCSCSC,[CH2]SC + CSC[S],278
H,CSCSC,[CH3] + CSC[S],310
trifluoromethyl,CSCSCC(F)(F)F,CSC[S] + [CH2]C(F)(F)F,316
acetyl,CSCSCC(C)=O,CSC[S] + [CH2]C(C)=O,289
fluoro,CSCSCF,CSC[S] + [CH2]F,318
ethynyl,C#CCSCSC,C#C[CH2] + CSC[S],262
chloro,CSCSCCl,CSC[S] + [CH2]Cl,303
isopropyl,CSCSCC(C)C,CSC[S] + [CH2]C(C)C,313
cyclopropyl,CSCSCC1CC1,CSC[S] + [CH2]C1CC1,303

substituent,molecule,product,bond dissociation enthalpy (kJ/mol)
carbamoyl,CC(=O)NCC(=O)OC(=O)CC(N)=O,CC(=O)N[CH]C(=O)OC(=O)CC(N)=O + [H],348
oxiranyl,CC(=O)NCC(=O)OC(=O)CC1CO1,CC(=O)N[CH]C(=O)OC(=O)CC1CO1 + [H],353
4-chlorophenyl,CC(=O)NCC(=O)OC(=O)Cc1ccc(Cl)cc1,CC(=O)N[CH]C(=O)OC(=O)Cc1ccc(Cl)cc1 + [H],357
allyl,C=CCCC(=O)OC(=O)CNC(C)=O,C=CCCC(=O)OC(=O)[CH]NC(C)=O + [H],347
H,CC(=O)NCC(=O)OC(C)=O,CC(=O)N[CH]C(=O)OC(C)=O + [H],346
trifluoromethyl,CC(=O)NCC(=O)OC(=O)CC(F)(F)F,CC(=O)N[CH]C(=O)OC(=O)CC(F)(F)F + [H],348